**Calculated conformers (isolated molecules, atoms numbered as in the SMILES, hydrogens last, from a machine-learned potential, ±0.4 kJ/mol)**

C#CCC(CC(=C)C)(OC)OC

| conformer | shape | energy above the lowest (kJ/mol) |
| --- | --- | --- |
| 1 | C2-C3-C4-C5 -63°; C3-C4-C5-C6 -54°; C4-C5-C6-C7 106°; C3-C4-O9-C10 53°; C3-C4-O11-C12 -176° | 0.0 |
| 2 | C2-C3-C4-C5 -56°; C3-C4-C5-C6 -56°; C4-C5-C6-C7 100°; C3-C4-O9-C10 -178°; C3-C4-O11-C12 -58° | 5.5 |
| 3 | C2-C3-C4-C5 -48°; C3-C4-C5-C6 -49°; C4-C5-C6-C7 -42°; C3-C4-O9-C10 -178°; C3-C4-O11-C12 -56° | 11.9 |
| 4 | C2-C3-C4-C5 -67°; C3-C4-C5-C6 175°; C4-C5-C6-C7 121°; C3-C4-O9-C10 53°; C3-C4-O11-C12 -175° | 12.4 |
| 5 | C2-C3-C4-C5 167°; C3-C4-C5-C6 -55°; C4-C5-C6-C7 113°; C3-C4-O9-C10 60°; C3-C4-O11-C12 -178° | 12.4 |

N#CC[C@H]1CC[C@H](C(N)=O)CC1

| conformer | shape | energy above the lowest (kJ/mol) |
| --- | --- | --- |
| 1 | C2-C3-C4-C5 -62°; C6-C7-C8-N9 120°; C7-C8-N9-H21 0°; C3 on C4 equatorial; C8 on C7 equatorial | 0.0 |
| 2 | C2-C3-C4-C5 60°; C6-C7-C8-N9 114°; C7-C8-N9-H21 -178°; C3 on C4 equatorial; C8 on C7 equatorial | 1.9 |
| 3 | C2-C3-C4-C5 -59°; C6-C7-C8-N9 95°; C7-C8-N9-H21 -171° | 23.3 |

C(=C/[C@@H]1C[C@H]1c1cccs1)/C1CCC1

| conformer | shape | energy above the lowest (kJ/mol) |
| --- | --- | --- |
| 1 | C1-C2-C3-C4 -153°; C4-C5-C6-C7 -29°; C2-C1-C11-C12 131° | 0.0 |
| 2 | C1-C2-C3-C4 129°; C4-C5-C6-C7 -12°; C2-C1-C11-C12 148° | 3.1 |
| 3 | C1-C2-C3-C4 148°; C4-C5-C6-C7 -15°; C2-C1-C11-C12 64° | 7.6 |
| 4 | C1-C2-C3-C4 -148°; C4-C5-C6-C7 107°; C2-C1-C11-C12 -82° | 7.7 |

C(=C\[C@@H]1C[C@H]1c1cccs1)/C1CCC1

| conformer | shape | energy above the lowest (kJ/mol) |
| --- | --- | --- |
| 1 | C1-C2-C3-C4 -16°; C4-C5-C6-C7 -24°; C2-C1-C11-C12 130° | 0.0 |
| 2 | C1-C2-C3-C4 96°; C4-C5-C6-C7 -20°; C2-C1-C11-C12 130° | 1.2 |
| 3 | C1-C2-C3-C4 -24°; C4-C5-C6-C7 90°; C2-C1-C11-C12 128° | 1.4 |
| 4 | C1-C2-C3-C4 -11°; C4-C5-C6-C7 127°; C2-C1-C11-C12 134° | 2.4 |
| 5 | C1-C2-C3-C4 97°; C4-C5-C6-C7 111°; C2-C1-C11-C12 -130° | 6.0 |

CC(=O)N[C@@]12NCOCC[C@@]13C[C@@H](Br)[C@@H]3SCS2

| conformer | shape | energy above the lowest (kJ/mol) |
| --- | --- | --- |
| 1 | C1-C2-N4-C5 168°; C2-N4-C5-N6 -45°; N4 on C5 axial; N6 on C5 equatorial; C10 on C11 axial; C12 on C11 equatorial; C13 on C15 equatorial; hydrogen bond N6-H···O3 2.05 Å | 0.0 |
| 2 | C1-C2-N4-C5 177°; C2-N4-C5-N6 -48°; hydrogen bond N6-H···O3 2.03 Å | 17.2 |
| 3 | C1-C2-N4-C5 -169°; C2-N4-C5-N6 170° | 21.6 |
| 4 | C1-C2-N4-C5 -163°; C2-N4-C5-N6 149°; N4 on C5 axial; N6 on C5 equatorial; C10 on C11 axial; C12 on C11 equatorial; C13 on C15 equatorial | 24.3 |
| 5 | C1-C2-N4-C5 -170°; C2-N4-C5-N6 174° | 28.5 |

CC(=O)N[C@@]12NCOCC[C@@]13C[C@@H](Br)[C@H]3SCS2

| conformer | shape | energy above the lowest (kJ/mol) |
| --- | --- | --- |
| 1 | C1-C2-N4-C5 170°; C2-N4-C5-N6 46°; hydrogen bond N6-H···O3 2.05 Å | 0.0 |
| 2 | C1-C2-N4-C5 165°; C2-N4-C5-N6 49°; hydrogen bond N6-H···O3 1.90 Å | 10.4 |
| 3 | C1-C2-N4-C5 162°; C2-N4-C5-N6 49°; hydrogen bond N6-H···O3 1.90 Å | 11.7 |
| 4 | C1-C2-N4-C5 168°; C2-N4-C5-N6 47°; hydrogen bond N6-H···O3 1.89 Å | 12.5 |
| 5 | C1-C2-N4-C5 -178°; C2-N4-C5-N6 -48°; hydrogen bond N6-H···O3 1.98 Å | 14.8 |